**Isomers (computed, gas phase, 298.15 K, ±1 kJ/mol)**

C5H8N4O:

| isomer | enthalpy above the lowest of these (kJ/mol) |
| --- | --- |
| NCc1nc(C(N)=O)c[nH]1 | 0 |
| NCc1c[nH]c(C(N)=O)n1 | 4 |
| CC(=O)Nc1nc(N)c[nH]1 | 5 |
| CC(=O)Nc1c[nH]c(N)n1 | 8 |
| NCc1c[nH]c(=O)nc1N | 10 |
| NCc1cc(C(N)=O)n[nH]1 | 61 |
| CC(=O)Nc1cc(N)n[nH]1 | 67 |
| NCc1cc(C(N)=O)[nH]n1 | 70 |
| CC(=O)Nc1cc(N)[nH]n1 | 74 |
| Nc1ncnnc1CCO | 157 |
| [N-]=[N+]=NC/C=C/CC(N)=O | 259 |
| C=CCNC(=O)CN=[N+]=[N-] | 285 |

C8H15NO3Si:

| isomer | enthalpy above the lowest of these (kJ/mol) |
| --- | --- |
| C=C(CO/C=C/[N+](=O)[O-])[Si](C)(C)C | 0 |
| C=C(CO/C=C\[N+](=O)[O-])[Si](C)(C)C | 13 |

C13H17N:

| isomer | enthalpy above the lowest of these (kJ/mol) |
| --- | --- |
| C=C(/C=C/C(C)(C)C)c1ccncc1 | 0 |
| C=C(/C=C\C(C)(C)C)c1ccncc1 | 24 |